# Acidities of CCC1CCCC(O)O1, computed (gas phase, 298.15 K, machine-learned potential, ±0.5 kcal/mol)

ion formed	atom	deprotonation enthalpy (kcal/mol)
CCC1CCCC([O-])O1	O	364.4